Heats of reaction, calculated (isolated molecules, 298.15 K, machine-learned potential, ±0.6 kcal/mol)

reaction	type	ΔH (kcal/mol)
[SiH3]C1COOO1 + chlorine (ClCl) -> [SiH3]C1OOOC1Cl + hydrogen chloride (Cl)	chlorination of a saturated carbon	-29.7
[SiH3]C1COOO1 + chlorine (ClCl) -> [SiH3]C1(Cl)COOO1 + hydrogen chloride (Cl)	chlorination of a saturated carbon	-31.9
C=CN1CCC(CO)CC1=O + methane (C) -> C=CN1CCC(C)CC1=O + methanol (CO)	exchange of groups with methane	5.4
C=CN1CCC(CO)CC1=O + chlorine (ClCl) -> C=CN1CCC(CO)C(Cl)C1=O + hydrogen chloride (Cl)	chlorination of a saturated carbon	-26.6